Reaction energies, calculated (gas phase, 298.15 K, from a machine-learned potential, ±0.6 kcal/mol):

reaction	heat of reaction (kcal/mol)	Gibbs energy of reaction (kcal/mol)
N#CCCNC(=O)CN + methane, C ⇌ ethylamine, CCN + N#CCCNC=O	11.2	8.9
N#CCCNC(=O)CN + water, O ⇌ N#CCCN + glycine, NCC(=O)O	8.4	6.4
N#CCCNC(=O)CN + chlorine, ClCl ⇌ N#CC(Cl)CNC(=O)CN + hydrogen chloride, Cl	-23.5	-23.0
N#CCCNC(=O)CN + chlorine, ClCl ⇌ N#CCC(Cl)NC(=O)CN + hydrogen chloride, Cl	-28.4	-28.1
N#CCCNC(=O)CN + water, O ⇌ NCC(=O)NCCC(N)=O	-17.8	-7.1
N#CCCNC(=O)CN + methane, C ⇌ CCC#N + CNC(=O)CN	5.7	2.6
N#CCNC(=O)C(N)Br + methane, C ⇌ hydrogen cyanide, C#N + CCNC(=O)C(N)Br	1.3	0.7
N#CCNC(=O)C(N)Br + chlorine, ClCl ⇌ N#CC(Cl)NC(=O)C(N)Br + hydrogen chloride, Cl	-26.3	-25.8
N#CCNC(=O)C(N)Br + methane, C ⇌ CC(N)Br + N#CCNC=O	3.5	1.0
N#CCNC(=O)C(N)Br + chlorine, ClCl ⇌ N#CCNC(=O)C(N)(Cl)Br + hydrogen chloride, Cl	-27.7	-26.9
N#CCNC(=O)C(N)Br + water, O ⇌ N#CCN + NC(Br)C(=O)O	2.7	1.3
N#CCNC(=O)C(N)Br + hydrogen chloride, Cl ⇌ N#CCNC(=O)C(N)Cl + hydrogen bromide, Br	0.6	0.2
N#CCNC(=O)C(N)Br + ammonia, N ⇌ N#CCNC(=O)C(N)N + hydrogen bromide, Br	-1.2	-0.6
N#CCNC(=O)C(N)Br + water, O ⇌ NC(=O)CNC(=O)C(N)Br	-25.3	-13.5
N#CCNC(=O)C(N)C#N + chlorine, ClCl ⇌ N#CCNC(=O)C(N)(Cl)C#N + hydrogen chloride, Cl	-27.1	-26.3
N#CCNC(=O)C(N)C#N + chlorine, ClCl ⇌ N#CC(Cl)NC(=O)C(N)C#N + hydrogen chloride, Cl	-24.7	-24.0
N#CCNC(=O)C(N)C#N + methane, C ⇌ CC(=O)NCC#N + N#CCN	1.6	-1.5
N#CCNC(=O)C(N)C#N + water, O ⇌ N#CC(N)C(=O)O + N#CCN	6.0	4.4
N#CCNC(=O)C(N)C#N + methane, C ⇌ CC(N)C#N + N#CCNC=O	5.4	3.0
N#CCNC(=O)C(N)C#N + water, O ⇌ N#CC(N)C(=O)NCC(N)=O	-23.3	-11.4
N#CCNC(=O)C(N)C#N + water, O ⇌ N#CCNC(=O)C(N)C(N)=O	-28.1	-15.9
N#CCNC(=O)C(N)C(=O)O + water, O ⇌ N#CCN + NC(C(=O)O)C(=O)O	6.7	5.6
N#CCNC(=O)C(N)C(=O)O + water, O ⇌ NC(=O)CNC(=O)C(N)C(=O)O	-22.8	-10.8
N#CCNC(=O)C(N)C(=O)O + methane, C ⇌ acetic acid, CC(=O)O + N#CCNC(=O)CN	5.0	1.2
N#CCNC(=O)C(N)C(=O)O + methylamine, CN ⇌ CNC(=O)C(N)C(=O)NCC#N + water, O	-10.3	-9.8
N#CCNC(=O)C(N)C(=O)O + chlorine, ClCl ⇌ N#CC(Cl)NC(=O)C(N)C(=O)O + hydrogen chloride, Cl	-24.5	-23.7
N#CCNC(=O)C(N)C(=O)O + chlorine, ClCl ⇌ N#CCNC(=O)C(N)(Cl)C(=O)O + hydrogen chloride, Cl	-25.7	-24.8
N#CCNC(=O)C(N)C(=O)O + methane, C ⇌ CC(=O)NCC#N + glycine, NCC(=O)O	7.4	2.9
N#CCNC(=O)C(N)C(=O)O ⇌ N#CCNC(=O)CN + carbon dioxide, O=C=O	-4.1	-15.9
N#CCNC(=O)C(N)C(F)(F)F + chlorine, ClCl ⇌ N#CCNC(=O)C(N)(Cl)C(F)(F)F + hydrogen chloride, Cl	-27.9	-26.9
N#CCNC(=O)C(N)C(F)(F)F + water, O ⇌ N#CCN + NC(C(=O)O)C(F)(F)F	5.5	3.9
N#CCNC(=O)C(N)C(F)(F)F + methane, C ⇌ CC(N)C(F)(F)F + N#CCNC=O	4.6	1.9
N#CCNC(=O)C(N)C(F)(F)F + methane, C ⇌ CC(=O)NCC#N + NCC(F)(F)F	0.7	-2.9
N#CCNC(=O)C(N)C(F)(F)F + chlorine, ClCl ⇌ N#CC(Cl)NC(=O)C(N)C(F)(F)F + hydrogen chloride, Cl	-24.9	-24.2
N#CCNC(=O)C(N)C(F)(F)F + water, O ⇌ NC(=O)CNC(=O)C(N)C(F)(F)F	-23.3	-11.2
N#CCNC(=O)C(N)C1CC1 + water, O ⇌ N#CCN + NC(C(=O)O)C1CC1	6.5	5.2
N#CCNC(=O)C(N)C1CC1 + chlorine, ClCl ⇌ N#CC(Cl)NC(=O)C(N)C1CC1 + hydrogen chloride, Cl	-25.7	-24.9
N#CCNC(=O)C(N)C1CC1 + chlorine, ClCl ⇌ N#CCNC(=O)C(N)C1CC1Cl + hydrogen chloride, Cl	-27.7	-27.1
N#CCNC(=O)C(N)C1CC1 + hydrogen, [H][H] ⇌ CCCC(N)C(=O)NCC#N	-36.0	-28.1
N#CCNC(=O)C(N)C1CC1 + water, O ⇌ NC(=O)CNC(=O)C(N)C1CC1	-22.9	-10.9
N#CCNC(=O)C(N)C1CC1 + methane, C ⇌ methylcyclopropane, CC1CC1 + N#CCNC(=O)CN	6.0	3.5
N#CCNC(=O)C(N)C1CC1 + methane, C ⇌ CC(N)C1CC1 + N#CCNC=O	11.0	8.5
N#CCNC(=O)C(N)C1CC1 + hydrogen, [H][H] ⇌ CC(C)C(N)C(=O)NCC#N	-37.5	-29.3